Relaxed molecules: calculated positions (Å); atoms in the order of the SMILES, hydrogens last

atom x y z
C1 2.889 0.958 3.535
C2 2.187 1.516 2.297
C3 1.092 0.632 1.803
C4 0.980 -0.148 0.673
C5 -0.282 -0.775 0.774
C6 -0.935 -1.704 -0.199
C7 -1.275 -1.026 -1.504
C8 -2.113 0.091 -1.513
C9 -2.433 0.726 -2.706
C10 -1.914 0.256 -3.910
C11 -1.076 -0.852 -3.911
C12 -0.761 -1.488 -2.712
N13 -0.914 -0.410 1.883
N14 -0.059 0.441 2.490
H15 3.698 1.616 3.848
H16 3.306 -0.026 3.327
H17 2.197 0.856 4.370
H18 2.905 1.641 1.488
H19 1.787 2.507 2.516
H20 1.702 -0.241 -0.120
H21 -0.281 -2.555 -0.396
H22 -1.842 -2.090 0.270
H23 -2.508 0.462 -0.576
H24 -3.087 1.586 -2.699
H25 -2.161 0.751 -4.838
H26 -0.668 -1.222 -4.841
H27 -0.107 -2.352 -2.716
H28 -0.325 0.852 3.366

Bonds of each atom but hydrogen, with their lengths:
C1: C2 1.529, H15 1.089, H16 1.089, H17 1.089
C2: C1 1.529, C3 1.491, H18 1.089, H19 1.091
C3: C2 1.491, C4 1.378, N14 1.354
C4: C3 1.378, C5 1.413, H20 1.076
C5: C4 1.413, C6 1.495, N13 1.328
C6: C5 1.495, C7 1.509, H21 1.091, H22 1.092
C7: C6 1.509, C8 1.396, C12 1.392
C8: C7 1.396, C9 1.389, H23 1.082
C9: C8 1.389, C10 1.393, H24 1.080
C10: C9 1.393, C11 1.389, H25 1.080
C11: C10 1.389, C12 1.393, H26 1.081
C12: C7 1.392, C11 1.393, H27 1.084
N13: C5 1.328, N14 1.350
N14: C3 1.354, N13 1.350, H28 1.004

Aromatic bonds: C3:C4, C3:N14, C4:C5, C5:N13, C7:C8, C7:C12, C8:C9, C9:C10, C10:C11, C11:C12, N13:N14

SMILES: CCc1cc(Cc2ccccc2)n[nH]1

atom x y z
C1 0.393 -1.674 0.219
C2 0.269 -0.283 0.844
C3 0.213 0.796 -0.201
N4 1.198 1.389 -0.745
C5 -1.148 1.232 -0.679
F6 -1.851 0.158 -1.131
F7 -1.851 1.745 0.365
H8 1.291 -1.741 -0.394
H9 -0.465 -1.898 -0.409
H10 0.457 -2.432 0.998
H11 1.127 -0.087 1.488
H12 -0.626 -0.231 1.465
H13 2.077 1.051 -0.353
H14 -1.086 1.977 -1.468

Bonds of each atom but hydrogen, with their lengths:
C1: C2 1.530, H8 1.089, H9 1.087, H10 1.089
C2: C1 1.530, C3 1.503, H11 1.091, H12 1.091
C3: C2 1.503, N4 1.272, C5 1.507
N4: C3 1.272, H13 1.020
C5: C3 1.507, F6 1.361, F7 1.359, H14 1.087
F6: C5 1.361
F7: C5 1.359

Double bond: C3=N4

SMILES: CCC(=N)C(F)F

atom x y z
C1 -0.104 0.716 -1.600
C2 0.575 0.801 -0.229
C3 -0.326 1.545 0.762
C4 1.869 1.602 -0.388
C5 0.937 -0.578 0.288
C6 0.134 -1.615 0.579
C7 -1.313 -1.673 0.465
C8 -2.037 -2.747 0.778
F9 -1.470 -3.878 1.226
H10 -1.049 0.176 -1.557
H11 -0.305 1.720 -1.978
H12 0.539 0.203 -2.315
H13 -0.522 2.556 0.400
H14 -1.282 1.046 0.904
H15 0.158 1.620 1.736
H16 2.385 1.699 0.569
H17 1.655 2.604 -0.762
H18 2.544 1.113 -1.090
H19 1.997 -0.744 0.447
H20 0.602 -2.521 0.943
H21 -1.876 -0.822 0.115
H22 -3.111 -2.823 0.709

Bonds of each atom but hydrogen, with their lengths:
C1: C2 1.532, H10 1.089, H11 1.091, H12 1.090
C2: C1 1.532, C3 1.532, C4 1.530, C5 1.517
C3: C2 1.532, H13 1.092, H14 1.088, H15 1.090
C4: C2 1.530, H16 1.092, H17 1.091, H18 1.090
C5: C2 1.517, C6 1.343, H19 1.085
C6: C5 1.343, C7 1.453, H20 1.083
C7: C6 1.453, C8 1.333, H21 1.079
C8: C7 1.333, F9 1.342, H22 1.079
F9: C8 1.342

Double bonds: C5=C6, C7=C8

SMILES: CC(C)(C)/C=C\C=C/F

atom x y z
O1 2.511 -0.732 -0.016
C2 1.790 -0.093 -1.065
C3 0.984 1.028 -0.449
C4 -0.051 0.534 0.535
O5 -0.980 -0.277 -0.173
C6 -1.930 -0.873 0.653
S7 -3.179 0.262 1.341
H8 2.967 -1.491 -0.381
H9 1.121 -0.800 -1.559
H10 2.479 0.315 -1.809
H11 1.660 1.710 0.070
H12 0.487 1.588 -1.242
H13 -0.575 1.373 0.998
H14 0.423 -0.061 1.322
H15 -1.466 -1.338 1.526
H16 -2.434 -1.632 0.064
H17 -3.808 0.485 0.184

Bonds of each atom but hydrogen, with their lengths:
O1: C2 1.424, H8 0.958
C2: O1 1.424, C3 1.512, H9 1.092, H10 1.093
C3: C2 1.512, C4 1.511, H11 1.092, H12 1.091
C4: C3 1.511, O5 1.422, H13 1.092, H14 1.095
O5: C4 1.422, C6 1.393
C6: O5 1.393, S7 1.823, H15 1.093, H16 1.085
S7: C6 1.823, H17 1.336

SMILES: OCCCOCS